**Bond dissociation enthalpies, computed (isolated molecules, 298.15 K, ±0.019 eV)**

N#CC(CF)C(N)=O

bond	radicals formed	bond dissociation enthalpy (eV)
N-H	N#CC(CF)C([NH])=O + hydrogen atom, [H]	5.026
C-C	[C]#N + NC(=O)[CH]CF	4.897
C-F	[CH2]C(C#N)C(N)=O + fluorine atom, [F]	4.867
C-N	N#CC([C]=O)CF + amino radical, [NH2]	4.516
C-H	N#CC([CH]F)C(N)=O + hydrogen atom, [H]	4.417
C-H	N#C[C](CF)C(N)=O + hydrogen atom, [H]	3.874
C-C	N#C[CH]C(N)=O + [CH2]F	3.496
C-C	N#C[CH]CF + N[C]=O	3.439

N#CC(CF)CCl

bond	radicals formed	bond dissociation enthalpy (eV)
C-C	[C]#N + FC[CH]CCl	5.025
C-F	[CH2]C(C#N)CCl + fluorine atom, [F]	4.873
C-H	N#CC([CH]F)CCl + hydrogen atom, [H]	4.403
C-H	N#CC([CH]Cl)CF + hydrogen atom, [H]	4.291
C-H	N#C[C](CF)CCl + hydrogen atom, [H]	3.984
C-Cl	[CH2]C(C#N)CF + chlorine atom, [Cl]	3.641
C-C	N#C[CH]CCl + [CH2]F	3.607
C-C	N#C[CH]CF + [CH2]Cl	3.483

N#CC(CN)CBr

bond	radicals formed	bond dissociation enthalpy (eV)
C-C	[C]#N + NC[CH]CBr	5.029
N-H	N#CC(C[NH])CBr + hydrogen atom, [H]	4.377
C-H	N#CC([CH]Br)CN + hydrogen atom, [H]	4.333
C-H	N#CC([CH]N)CBr + hydrogen atom, [H]	4.025
C-H	N#C[C](CN)CBr + hydrogen atom, [H]	3.929
C-N	[CH2]C(C#N)CBr + amino radical, [NH2]	3.850
C-C	N#C[CH]CN + [CH2]Br	3.531
C-C	N#C[CH]CBr + [CH2]N	3.289
C-Br	[CH2]C(C#N)CN + bromine atom, [Br]	3.083